Calculated positions (Å), relaxed molecules. Atoms in the order of the SMILES, hydrogens last

CC(=O)CCCC[SiH3]

Positions:
C1 2.824 2.254 0.401
C2 1.408 1.744 0.489
O3 0.836 1.633 1.550
C4 0.739 1.400 -0.826
C5 -0.619 0.737 -0.674
C6 -0.527 -0.697 -0.163
C7 -1.901 -1.349 -0.004
Si8 -1.811 -3.117 0.594
H9 2.869 3.124 -0.254
H10 3.466 1.488 -0.037
H11 3.187 2.514 1.391
H12 0.658 2.337 -1.387
H13 1.423 0.772 -1.406
H14 -1.129 0.738 -1.640
H15 -1.229 1.324 0.014
H16 0.080 -1.283 -0.860
H17 -0.004 -0.701 0.794
H18 -2.438 -1.326 -0.956
H19 -2.502 -0.771 0.702
H20 -3.160 -3.708 0.717
H21 -1.028 -3.934 -0.358
H22 -1.145 -3.180 1.912

C=CC[C@](N)(O)CP(C)C

Positions:
C1 1.227 1.878 3.232
C2 1.161 2.186 1.935
C3 1.369 1.196 0.832
C4 0.042 0.708 0.231
N5 -0.680 1.837 -0.308
O6 -0.687 -0.009 1.234
C7 0.300 -0.297 -0.883
P8 -1.238 -1.031 -1.604
C9 -0.464 -1.847 -3.058
C10 -1.452 -2.502 -0.533
H11 1.485 0.877 3.555
H12 1.044 2.617 3.998
H13 0.919 3.203 1.648
H14 1.897 0.322 1.215
H15 1.961 1.639 0.031
H16 -0.939 2.479 0.429
H17 -1.537 1.510 -0.741
H18 -0.707 0.543 2.022
H19 0.948 -1.094 -0.510
H20 0.820 0.221 -1.690
H21 0.413 -2.431 -2.776
H22 -1.193 -2.510 -3.523
H23 -0.173 -1.097 -3.793
H24 -1.774 -2.180 0.454
H25 -0.524 -3.068 -0.439
H26 -2.219 -3.148 -0.962